**Computed vibrations (isolated molecules, harmonic)**

**CC(=O)O/C=C\[C@@H](C=O)[Si](C)(C)C, C9H16O3Si**

Vibrational wavenumbers, cm⁻¹: 18, 35, 37, 68, 77, 93, 114, 144, 151, 164, 174, 182, 192, 206, 220, 231, 238, 290, 308, 416, 479, 581, 601, 621, 647, 680, 685, 703, 708, 731, 764, 773, 791, 863, 867, 874, 913, 955, 970, 987, 1006, 1070, 1081, 1108, 1141, 1242, 1262, 1288, 1292, 1298, 1306, 1399, 1413, 1423, 1454, 1459, 1461, 1466, 1471, 1477, 1480, 1487, 1717, 1755, 1818, 2926, 3027, 3029, 3031, 3059, 3066, 3108, 3111, 3113, 3114, 3120, 3122, 3141, 3185, 3205, 3249
Zero-point energy: 146.6 kcal/mol
Entropy at 298.15 K (vibrations below 60 cm^-1 counted as 60): 564.0 J/(mol K)
Rotational constants (GHz): 1.052, 0.397, 0.344

**CC(C)(C)[C@@H](C=O)/C=C/CC(=O)O, C10H16O3**

Vibrational wavenumbers, cm⁻¹: 22, 36, 52, 73, 74, 100, 165, 230, 239, 252, 273, 280, 300, 311, 346, 355, 380, 401, 444, 492, 516, 554, 628, 657, 720, 745, 824, 872, 897, 948, 951, 956, 964, 982, 995, 1008, 1053, 1066, 1111, 1150, 1164, 1197, 1221, 1255, 1262, 1290, 1306, 1323, 1331, 1382, 1404, 1407, 1419, 1424, 1433, 1459, 1487, 1493, 1497, 1510, 1517, 1526, 1730, 1770, 1816, 2935, 3024, 3027, 3030, 3034, 3046, 3097, 3099, 3101, 3106, 3109, 3116, 3122, 3156, 3168, 3771
Zero-point energy: 154.4 kcal/mol
Entropy at 298.15 K (vibrations below 60 cm^-1 counted as 60): 512.3 J/(mol K)
Rotational constants (GHz): 1.353, 0.386, 0.332

**CC(C)(C)[C@@H](C=O)/C=C\CC(=O)O, C10H16O3**

Vibrational wavenumbers, cm⁻¹: 27, 36, 39, 49, 80, 125, 170, 233, 234, 246, 277, 283, 299, 326, 358, 387, 417, 440, 459, 481, 515, 543, 604, 638, 661, 734, 784, 899, 904, 951, 952, 958, 964, 973, 1006, 1024, 1048, 1058, 1104, 1138, 1160, 1207, 1234, 1257, 1261, 1281, 1301, 1306, 1329, 1401, 1404, 1407, 1422, 1434, 1447, 1464, 1488, 1490, 1497, 1513, 1515, 1526, 1716, 1775, 1818, 2913, 3023, 3030, 3033, 3052, 3075, 3096, 3104, 3109, 3110, 3113, 3116, 3119, 3143, 3177, 3772
Zero-point energy: 154.5 kcal/mol
Entropy at 298.15 K (vibrations below 60 cm^-1 counted as 60): 508.9 J/(mol K)
Rotational constants (GHz): 1.213, 0.442, 0.397

**CC(C)(C)[C@@H](C=O)/C=C\CCl, C9H15ClO**

Vibrational wavenumbers, cm⁻¹: 39, 56, 72, 75, 134, 187, 230, 233, 274, 282, 294, 313, 324, 352, 390, 418, 431, 535, 545, 669, 737, 761, 811, 873, 932, 948, 952, 958, 964, 991, 1014, 1034, 1057, 1077, 1136, 1194, 1210, 1254, 1262, 1278, 1288, 1320, 1342, 1404, 1407, 1419, 1433, 1445, 1486, 1492, 1493, 1497, 1511, 1517, 1525, 1709, 1773, 2935, 3024, 3027, 3035, 3048, 3097, 3097, 3101, 3107, 3111, 3118, 3124, 3159, 3171, 3188
Zero-point energy: 139.7 kcal/mol
Entropy at 298.15 K (vibrations below 60 cm^-1 counted as 60): 474.4 J/(mol K)
Rotational constants (GHz): 1.436, 0.544, 0.453

**CC(C)(C)[C@@H](C=O)/C=C\Cl, C8H13ClO**

Vibrational wavenumbers, cm⁻¹: 49, 65, 75, 144, 201, 220, 231, 277, 280, 295, 324, 356, 387, 414, 427, 534, 562, 685, 749, 753, 790, 881, 950, 952, 958, 965, 980, 992, 1050, 1070, 1126, 1202, 1234, 1257, 1266, 1321, 1327, 1384, 1404, 1408, 1423, 1434, 1486, 1493, 1494, 1510, 1517, 1524, 1678, 1770, 2943, 3026, 3031, 3035, 3048, 3102, 3106, 3107, 3111, 3116, 3121, 3185, 3229
Zero-point energy: 121.6 kcal/mol
Entropy at 298.15 K (vibrations below 60 cm^-1 counted as 60): 444.8 J/(mol K)
Rotational constants (GHz): 1.475, 0.796, 0.635